Enthalpies of homolysis of CC(C)(C)CC(F)C1CO1 (computed, gas phase, 298.15 K, ±0.5 kcal/mol)

bond	radicals formed	enthalpy of homolysis (kcal/mol)
C-C	methyl radical, [CH3] + C[C](C)CC(F)C1CO1	86.2
C-C	tert-butyl radical, C[C](C)C + [CH2]C(F)C1CO1	87.0
C-C	[CH2]C(C)(C)C + F[CH]C1CO1	89.7
C-F	CC(C)(C)C[CH]C1CO1 + fluorine atom, [F]	109.6
C-C	CC(C)(C)C[CH]F + [CH]1CO1	95.6
C-H	[CH2]C(C)(C)CC(F)C1CO1 + hydrogen atom, [H]	102.4
C-H	CC(C)(C)[CH]C(F)C1CO1 + hydrogen atom, [H]	100.0
C-H	CC(C)(C)C[C](F)C1CO1 + hydrogen atom, [H]	94.9
C-H	CC(C)(C)CC(F)[C]1CO1 + hydrogen atom, [H]	103.3
C-H	CC(C)(C)CC(F)C1[CH]O1 + hydrogen atom, [H]	104.0